Calculated conformers (gas phase, atoms numbered as in the SMILES, hydrogens last, from a machine-learned potential, ±0.4 kJ/mol):

CC(=O)[C@]1(N(C)C)CC[C@H](O)C1:

conformer	shape	ΔE (kJ/mol)
1	C1-C2-C4-N5 100°; C2-C4-N5-C6 65°; C9-C10-O11-H27 -161°	0.00
2	C1-C2-C4-N5 -48°; C2-C4-N5-C6 169°; C9-C10-O11-H27 64°	0.14
3	C1-C2-C4-N5 -65°; C2-C4-N5-C6 164°; C9-C10-O11-H27 44°	3.56
4	C1-C2-C4-N5 -94°; C2-C4-N5-C6 64°; C9-C10-O11-H27 60°	4.79
5	C1-C2-C4-N5 -74°; C2-C4-N5-C6 -56°; C9-C10-O11-H27 49°	6.42

CC(=O)[C@]1(N(C)C)CC[C@H](O)O1:

conformer	shape	ΔE (kJ/mol)
1	C1-C2-C4-N5 42°; C2-C4-N5-C6 -170°; C9-C10-O11-H27 -66°; hydrogen bond O11-H···O3 2.03 Å	0.00
2	C1-C2-C4-N5 -66°; C2-C4-N5-C6 -58°; C9-C10-O11-H27 -177°	6.03
3	C1-C2-C4-N5 -115°; C2-C4-N5-C6 -177°; C9-C10-O11-H27 180°	6.77
4	C1-C2-C4-N5 -101°; C2-C4-N5-C6 -68°; C9-C10-O11-H27 174°	10.41
5	C1-C2-C4-N5 -107°; C2-C4-N5-C6 50°; C9-C10-O11-H27 175°	13.62

CC(=O)[C@]1(N(C)C)CC[C@@H](O)O1:

conformer	shape	ΔE (kJ/mol)
1	C1-C2-C4-N5 -109°; C2-C4-N5-C6 -68°; C9-C10-O11-H27 57°; hydrogen bond O11-H···N5 2.21 Å	0.00
2	C1-C2-C4-N5 42°; C2-C4-N5-C6 -170°; C9-C10-O11-H27 174°	3.79
3	C1-C2-C4-N5 -107°; C2-C4-N5-C6 172°; C9-C10-O11-H27 172°	6.76
4	C1-C2-C4-N5 -53°; C2-C4-N5-C6 -66°; C9-C10-O11-H27 47°	7.93
5	C1-C2-C4-N5 -56°; C2-C4-N5-C6 174°; C9-C10-O11-H27 -176°	11.38